**Conformers, calculated (gas phase, atoms numbered as in the SMILES, hydrogens last, machine-learned potential, ±0.004 eV)**

NC(=O)COC(=O)/C=C\C(F)(F)F

conformer	shape	energy above the lowest (eV)
1	H14-N1-C2-O3 2°; N1-C2-C4-O5 -4°; C2-C4-O5-C6 177°; C4-O5-C6-O7 3°; O5-C6-C8-C9 37°	0.000
2	H14-N1-C2-O3 3°; N1-C2-C4-O5 -10°; C2-C4-O5-C6 -88°; C4-O5-C6-O7 1°; O5-C6-C8-C9 -23°	0.041
3	H14-N1-C2-O3 -168°; N1-C2-C4-O5 58°; C2-C4-O5-C6 -87°; C4-O5-C6-O7 3°; O5-C6-C8-C9 -164°; hydrogen bond N1-H···O7 2.08 Å	0.063
4	H14-N1-C2-O3 171°; N1-C2-C4-O5 -62°; C2-C4-O5-C6 88°; C4-O5-C6-O7 -4°; O5-C6-C8-C9 -170°; hydrogen bond N1-H···O7 2.09 Å	0.067

19
NC(=O)COC(=O)/C=C\C(F)(F)F conformer 1, 0.000 eV
N 2.068 1.044 -1.016
C 1.113 1.668 -1.734
O 1.321 2.577 -2.514
C -0.309 1.190 -1.535
O -0.339 0.064 -0.646
C -1.565 -0.388 -0.355
O -2.581 0.055 -0.822
C -1.559 -1.538 0.587
C -0.747 -1.754 1.621
C 0.374 -0.873 2.088
F 0.697 -1.188 3.344
F 0.069 0.424 2.069
F 1.487 -1.034 1.351
H 3.012 1.373 -1.105
H 1.842 0.327 -0.353
H -0.901 2.005 -1.123
H -0.728 0.915 -2.500
H -2.365 -2.235 0.408
H -0.889 -2.631 2.237

19
NC(=O)COC(=O)/C=C\C(F)(F)F conformer 2, 0.041 eV
N -0.087 1.284 1.996
C -0.946 0.320 2.389
O -1.605 0.359 3.407
C -1.051 -0.895 1.483
O -0.397 -0.737 0.216
C -1.150 -0.198 -0.755
O -2.290 0.160 -0.617
C -0.455 -0.109 -2.065
C 0.850 -0.080 -2.337
C 2.003 -0.118 -1.374
F 3.129 0.185 -2.027
F 1.882 0.783 -0.384
F 2.180 -1.311 -0.813
H 0.051 2.066 2.609
H 0.525 1.150 1.214
H -0.552 -1.728 1.968
H -2.104 -1.118 1.343
H -1.148 -0.021 -2.889
H 1.166 0.007 -3.366

19
NC(=O)COC(=O)/C=C\C(F)(F)F conformer 3, 0.063 eV
N -0.274 -1.089 2.327
C -1.605 -1.177 2.099
O -2.343 -1.951 2.675
C -2.159 -0.217 1.052
O -1.532 -0.360 -0.234
C -0.415 0.348 -0.439
O 0.112 1.046 0.392
C 0.057 0.148 -1.830
C 1.278 0.440 -2.278
C 2.433 0.990 -1.483
F 2.257 2.262 -1.136
F 2.683 0.285 -0.380
F 3.539 0.937 -2.240
H 0.259 -0.321 1.959
H 0.110 -1.665 3.055
H -3.200 -0.470 0.898
H -2.054 0.813 1.391
H -0.662 -0.282 -2.511
H 1.517 0.261 -3.316

19
NC(=O)COC(=O)/C=C\C(F)(F)F conformer 4, 0.067 eV
N 0.280 -2.749 -0.443
C -0.145 -2.870 0.835
O 0.043 -3.853 1.524
C -0.905 -1.669 1.387
O -0.099 -0.479 1.425
C -0.094 0.278 0.320
O -0.664 -0.008 -0.704
C 0.728 1.488 0.552
C 0.799 2.545 -0.258
C 0.055 2.758 -1.550
F 0.295 4.006 -1.980
F 0.453 1.930 -2.513
F -1.264 2.641 -1.413
H -0.020 -1.976 -1.012
H 0.746 -3.535 -0.858
H -1.801 -1.479 0.797
H -1.155 -1.886 2.418
H 1.307 1.487 1.464
H 1.441 3.372 0.009

NC(=O)COC(=O)/C=C/C(F)F

conformer	shape	energy above the lowest (eV)
1	H13-N1-C2-O3 179°; N1-C2-C4-O5 3°; C2-C4-O5-C6 -175°; C4-O5-C6-O7 0°; O5-C6-C8-C9 -176°	0.000
2	H13-N1-C2-O3 173°; N1-C2-C4-O5 -7°; C2-C4-O5-C6 -89°; C4-O5-C6-O7 0°; O5-C6-C8-C9 -174°	0.021
3	H13-N1-C2-O3 173°; N1-C2-C4-O5 1°; C2-C4-O5-C6 -112°; C4-O5-C6-O7 0°; O5-C6-C8-C9 179°	0.030
4	H13-N1-C2-O3 4°; N1-C2-C4-O5 -60°; C2-C4-O5-C6 88°; C4-O5-C6-O7 -4°; O5-C6-C8-C9 -1°; hydrogen bond N1-H···O7 2.08 Å	0.035
5	H13-N1-C2-O3 -179°; N1-C2-C4-O5 12°; C2-C4-O5-C6 -169°; C4-O5-C6-O7 2°; O5-C6-C8-C9 10°	0.047

19
NC(=O)COC(=O)/C=C/C(F)F conformer 1, 0.000 eV
N -0.497 -1.384 3.098
C -0.634 -2.430 2.255
O -0.897 -3.562 2.605
C -0.452 -2.138 0.781
O -0.093 -0.765 0.584
C -0.006 -0.385 -0.706
O -0.206 -1.125 -1.633
C 0.360 1.047 -0.807
C 0.417 1.627 -2.002
C 0.777 3.061 -2.199
F 0.898 3.706 -1.014
F -0.209 3.679 -2.901
H -0.265 -0.472 2.756
H -0.614 -1.548 4.080
H -1.381 -2.361 0.260
H 0.325 -2.789 0.386
H 0.564 1.589 0.103
H 0.205 1.056 -2.897
H 1.709 3.193 -2.748

19
NC(=O)COC(=O)/C=C/C(F)F conformer 2, 0.021 eV
N -0.405 2.007 2.077
C 0.369 2.803 1.307
O 1.005 3.749 1.724
C 0.405 2.471 -0.174
O -0.270 1.253 -0.507
C 0.494 0.138 -0.465
O 1.660 0.130 -0.174
C -0.317 -1.051 -0.817
C 0.222 -2.264 -0.722
C -0.520 -3.515 -1.048
F -1.817 -3.257 -1.340
F -0.503 -4.342 0.032
H -0.987 1.299 1.672
H -0.491 2.229 3.052
H 1.445 2.429 -0.483
H -0.113 3.259 -0.713
H -1.337 -0.898 -1.133
H 1.249 -2.382 -0.399
H -0.088 -4.059 -1.888

19
NC(=O)COC(=O)/C=C/C(F)F conformer 3, 0.030 eV
N 0.056 0.430 -3.098
C -1.185 -0.100 -3.021
O -1.808 -0.524 -3.972
C -1.806 -0.154 -1.638
O -0.954 0.401 -0.629
C -0.447 -0.466 0.278
O -0.657 -1.649 0.281
C 0.397 0.261 1.254
C 0.974 -0.406 2.251
C 1.835 0.247 3.279
F 1.866 1.591 3.115
F 1.325 -0.002 4.515
H 0.482 0.856 -2.298
H 0.472 0.529 -4.005
H -2.716 0.440 -1.653
H -2.043 -1.188 -1.406
H 0.515 1.327 1.134
H 0.832 -1.475 2.348
H 2.862 -0.116 3.266

19
NC(=O)COC(=O)/C=C/C(F)F conformer 4, 0.035 eV
N -0.253 -1.239 2.794
C -0.194 0.103 2.951
O 0.336 0.654 3.895
C -0.855 0.921 1.846
O -0.268 0.689 0.554
C -0.765 -0.326 -0.162
O -1.615 -1.086 0.242
C -0.163 -0.436 -1.507
C 0.759 0.408 -1.966
C 1.363 0.284 -3.325
F 0.768 -0.696 -4.043
F 1.185 1.451 -4.000
H 0.116 -1.810 3.532
H -0.840 -1.642 2.085
H -0.675 1.966 2.064
H -1.922 0.709 1.802
H -0.529 -1.259 -2.102
H 1.120 1.229 -1.362
H 2.433 0.078 -3.297

NC(=O)COC(=O)/C=C/[C@H]1CO1

conformer	shape	energy above the lowest (eV)
1	H13-N1-C2-O3 -178°; N1-C2-C4-O5 -4°; C2-C4-O5-C6 175°; C4-O5-C6-O7 0°; O5-C6-C8-C9 180°	0.000
2	H13-N1-C2-O3 -179°; N1-C2-C4-O5 -3°; C2-C4-O5-C6 -180°; C4-O5-C6-O7 -1°; O5-C6-C8-C9 -178°	0.009
3	H13-N1-C2-O3 -3°; N1-C2-C4-O5 -6°; C2-C4-O5-C6 -91°; C4-O5-C6-O7 1°; O5-C6-C8-C9 4°	0.059